Calculated proton affinities of [N-]=[N+]=NCC(=O)OCF (gas phase, 298.15 K, ±0.02 eV):

ion formed: atom, proton affinity (eV)
- [N-]=[N+]=NCC(=[OH+])OCF: O, 8.245
- [N-]=[N+]=NCC(=O)[OH+]CF: O, 7.479